Calculated reaction enthalpies from bond strengths (gas phase, 298.15 K, bond dissociation enthalpies in kJ/mol, ±2 kJ/mol)

O=C(C[N+](=O)[O-])NO + CCl → CNO + O=C(Cl)C[N+](=O)[O-]
Broken: N-C in O=C(C[N+](=O)[O-])NO 333.1, C-Cl in CCl 349.7
Formed: N-C in CNO 288.7, C-Cl in O=C(Cl)C[N+](=O)[O-] 344.5
ΔH = 682.8 - 633.2 = 49.6 kJ/mol

O=C(C[SiH3])NO + F → O=C(F)C[SiH3] + NO
Broken: C-N in O=C(C[SiH3])NO 324.3, F-H in F 570.3
Formed: C-F in O=C(F)C[SiH3] 505.7, N-H in NO 354.8
ΔH = 894.6 - 860.5 = 34.1 kJ/mol

CP(C)CC(=O)O + O → CP(C)CC(=O)OO + [H][H]
Broken: O-H in CP(C)CC(=O)O 455.0, O-H in O 496.4
Formed: O-O in CP(C)CC(=O)OO 191.7, H-H in [H][H] 435.4
ΔH = 951.4 - 627.1 = 324.3 kJ/mol

CS(=O)CC(=O)O + CCl → COC(=O)CS(C)=O + Cl
Broken: O-H in CS(=O)CC(=O)O 475.4, C-Cl in CCl 349.7
Formed: O-C in COC(=O)CS(C)=O 374.8, H-Cl in Cl 431.1
ΔH = 825.1 - 805.9 = 19.2 kJ/mol